**Vibrations, computed (gas phase, harmonic)**

CS[C@H]1CC[C@@H]2[C@H](C1)C[C@](NN)(P(C)C)[C@@H]1C[C@H]21, C14H27N2PS

Vibrational wavenumbers, cm⁻¹: 33, 43, 58, 74, 101, 122, 134, 155, 167, 188, 200, 205, 208, 221, 237, 243, 257, 288, 310, 314, 329, 344, 363, 372, 404, 426, 439, 469, 501, 554, 572, 668, 691, 721, 731, 737, 758, 791, 798, 825, 828, 849, 865, 886, 890, 901, 915, 933, 941, 954, 960, 965, 973, 983, 994, 1013, 1042, 1060, 1066, 1081, 1085, 1113, 1123, 1130, 1141, 1154, 1161, 1187, 1211, 1231, 1256, 1266, 1274, 1290, 1309, 1313, 1320, 1329, 1332, 1344, 1351, 1360, 1373, 1377, 1384, 1386, 1405, 1415, 1430, 1466, 1470, 1476, 1478, 1481, 1484, 1489, 1493, 1494, 1499, 1504, 1510, 1689, 3009, 3012, 3013, 3028, 3030, 3034, 3034, 3041, 3042, 3047, 3064, 3074, 3081, 3087, 3115, 3121, 3121, 3129, 3129, 3140, 3143, 3149, 3158, 3248, 3424, 3514, 3559
Zero-point energy: 1048 kJ/mol
Entropy at 298.15 K (vibrations below 60 cm^-1 counted as 60): 603.2 J/(mol K)
Rotational constants (GHz): 0.741, 0.177, 0.169

Sc1cscc1Cc1ccccc1, C11H10S2

Vibrational wavenumbers, cm⁻¹: 24, 43, 62, 171, 178, 212, 232, 265, 293, 352, 410, 447, 470, 472, 562, 600, 630, 682, 708, 724, 732, 771, 803, 831, 862, 873, 876, 916, 952, 960, 990, 1007, 1018, 1046, 1051, 1101, 1172, 1175, 1191, 1200, 1220, 1225, 1303, 1343, 1369, 1405, 1459, 1472, 1488, 1532, 1574, 1632, 1652, 2679, 3037, 3082, 3172, 3176, 3187, 3196, 3208, 3238, 3253
Zero-point energy: 460 kJ/mol
Entropy at 298.15 K (vibrations below 60 cm^-1 counted as 60): 452.5 J/(mol K)
Rotational constants (GHz): 1.194, 0.393, 0.348